Acidities, calculated (isolated molecules, 298.15 K, ±2 kJ/mol):

Cc1c[nH]c2cc(S(C)(=O)=O)ccc12:

ion formed	atom	deprotonation enthalpy (kJ/mol)
Cc1c[n-]c2cc(S(C)(=O)=O)ccc12	N	1413
[CH2-]S(=O)(=O)c1ccc2c(C)c[nH]c2c1	C	1533

Cc1c[nH]c2cc([N+](=O)[O-])ccc12:

ion formed	atom	deprotonation enthalpy (kJ/mol)
Cc1c[n-]c2cc([N+](=O)[O-])ccc12	N	1405